**Bond lengths and angles of CCO[C@@]1(S(C)(=O)=O)C[C@@H]2CN[C@@H]2[C@H]1S(N)(=O)=O, computed (gas phase, atoms numbered as in the SMILES, hydrogens last)**

{"bond": "C1-C2", "length_angstrom": 1.509}
{"bond": "C2-O3", "length_angstrom": 1.435}
{"bond": "O3-C4", "length_angstrom": 1.406}
{"bond": "C4-S5", "length_angstrom": 1.838}
{"bond": "S5-C6", "length_angstrom": 1.761}
{"bond": "S5=O7", "length_angstrom": 1.440}
{"bond": "S5=O8", "length_angstrom": 1.435}
{"bond": "C4-C9", "length_angstrom": 1.537}
{"bond": "C9-C10", "length_angstrom": 1.525}
{"bond": "C10-C11", "length_angstrom": 1.539}
{"bond": "C11-N12", "length_angstrom": 1.483}
{"bond": "N12-C13", "length_angstrom": 1.478}
{"bond": "C13-C14", "length_angstrom": 1.538}
{"bond": "C14-S15", "length_angstrom": 1.779}
{"bond": "S15-N16", "length_angstrom": 1.643}
{"bond": "S15=O17", "length_angstrom": 1.430}
{"bond": "S15=O18", "length_angstrom": 1.429}
{"bond": "C14-C4", "length_angstrom": 1.548}
{"bond": "C13-C10", "length_angstrom": 1.541}

{"angle": "C1-C2-O3", "value_degrees": 106.5}
{"angle": "C2-O3-C4", "value_degrees": 118.4}
{"angle": "O3-C4-S5", "value_degrees": 110.1}
{"angle": "O3-C4-C9", "value_degrees": 115.2}
{"angle": "O3-C4-C14", "value_degrees": 108.8}
{"angle": "S5-C4-C9", "value_degrees": 105.8}
{"angle": "S5-C4-C14", "value_degrees": 114.2}
{"angle": "C9-C4-C14", "value_degrees": 102.7}
{"angle": "C4-S5-C6", "value_degrees": 107.4}
{"angle": "C4-S5-O7", "value_degrees": 105.4}
{"angle": "C4-S5-O8", "value_degrees": 107.5}
{"angle": "C6-S5-O7", "value_degrees": 107.1}
{"angle": "C6-S5-O8", "value_degrees": 109.2}
{"angle": "O7-S5-O8", "value_degrees": 119.6}